# Calculated conformers of C=C[C@H](Cc1ccc([N+](=O)[O-])cc1)N=O (isolated molecules, atoms numbered as in the SMILES, hydrogens last, ±0.1 kcal/mol)

conformer	shape	relative energy (kcal/mol)
1	C1-C2-C3-C4 -117°; C2-C3-C4-C5 68°; C3-C4-C5-C6 -95°; C7-C8-N9-O10 0°; C2-C3-N14-O15 -130°	0.00
2	C1-C2-C3-C4 -122°; C2-C3-C4-C5 178°; C3-C4-C5-C6 -83°; C7-C8-N9-O10 0°; C2-C3-N14-O15 -121°	0.09
3	C1-C2-C3-C4 -114°; C2-C3-C4-C5 68°; C3-C4-C5-C6 -97°; C7-C8-N9-O10 2°; C2-C3-N14-O15 8°	0.57
4	C1-C2-C3-C4 -114°; C2-C3-C4-C5 -55°; C3-C4-C5-C6 93°; C7-C8-N9-O10 -1°; C2-C3-N14-O15 -1°	0.57
5	C1-C2-C3-C4 7°; C2-C3-C4-C5 177°; C3-C4-C5-C6 94°; C7-C8-N9-O10 1°; C2-C3-N14-O15 -94°	0.67